## Computed proton affinities (isolated molecules, 298.15 K, from a machine-learned potential, ±0.6 kcal/mol)

### CC(C)c1ccc2ccc(C(N)=O)cc2n1

ion formed: atom, proton affinity (kcal/mol)
- CC(C)c1ccc2ccc(C(N)=O)cc2[nH+]1: N, 230.7
- CC(C)c1ccc2ccc(C(N)=[OH+])cc2n1: O, 215.9

### CC(C)c1ccc2ccc(C(N)=O)nc2c1

- CC(C)c1ccc2ccc(C(N)=O)[nH+]c2c1: N, 228.4
- CC(C)c1ccc2ccc(C(N)=[OH+])nc2c1: O, 219.4

### CC(C)c1ccc2ccc(C=O)nc2c1

- CC(C)c1ccc2ccc(C=O)[nH+]c2c1: N, 226.6
- CC(C)c1ccc2ccc(C=[OH+])nc2c1: O, 207.1

### CC(C)c1ccc2ccc(CN)cc2n1

- CC(C)c1ccc2ccc(CN)cc2[nH+]1: N, 237.1
- CC(C)c1ccc2ccc(C[NH3+])cc2n1: N, 222.0